**Calculated bond dissociation enthalpies (gas phase, 298.15 K, ±2 kJ/mol)**

O=C(CBr)N=CC(F)(F)F

bond,radicals formed,bond dissociation enthalpy (kJ/mol)
C-Br,[CH2]C(=O)N=CC(F)(F)F + [Br] (bromine atom),259.9
C-C,O=[C]N=CC(F)(F)F + [CH2]Br,272.3
C-N,O=[C]CBr + [N]=CC(F)(F)F,316.3
C-H,O=C([CH]Br)N=CC(F)(F)F + [H] (hydrogen atom),386.4
C-C,[CH]=NC(=O)CBr + F[C](F)F,391.2
C-H,O=C(CBr)N=[C]C(F)(F)F + [H] (hydrogen atom),424.9
C-F,O=C(CBr)N=C[C](F)F + [F] (fluorine atom),469.3

O=C(CC(F)(F)F)N=Cc1ccccc1

bond,radicals formed,bond dissociation enthalpy (kJ/mol)
C-C,O=[C]N=Cc1ccccc1 + [CH2]C(F)(F)F,274.6
C-N,O=[C]CC(F)(F)F + [N]=Cc1ccccc1,331.4
C-C,[CH2]C(=O)N=Cc1ccccc1 + F[C](F)F,385.7
C-H,O=C([CH]C(F)(F)F)N=Cc1ccccc1 + [H] (hydrogen atom),412.1
C-H,O=C(CC(F)(F)F)N=[C]c1ccccc1 + [H] (hydrogen atom),419.5
C-C,[CH]=NC(=O)CC(F)(F)F + [c]1ccccc1 (phenyl radical),457.8
C-H,O=C(CC(F)(F)F)N=Cc1cc[c]cc1 + [H] (hydrogen atom),472.6
C-H,O=C(CC(F)(F)F)N=Cc1c[c]ccc1 + [H] (hydrogen atom),472.7
C-H,O=C(CC(F)(F)F)N=Cc1[c]cccc1 + [H] (hydrogen atom),474.4
C-F,O=C(C[C](F)F)N=Cc1ccccc1 + [F] (fluorine atom),528.4

O=C(CC(F)F)N=CCO

bond,radicals formed,bond dissociation enthalpy (kJ/mol)
C-C,O=[C]N=CCO + [CH2]C(F)F,312.5
C-H,O=C(CC(F)F)N=C[CH]O + [H] (hydrogen atom),316.6
C-N,O=[C]CC(F)F + [N]=CCO,336.6
C-O,[CH2]C=NC(=O)CC(F)F + [OH] (hydroxyl radical),353.1
C-C,[CH2]C(=O)N=CCO + F[CH]F,371.8
C-C,[CH]=NC(=O)CC(F)F + [CH2]O,380.4
C-H,O=C([CH]C(F)F)N=CCO + [H] (hydrogen atom),405.4
C-H,O=C(CC(F)F)N=[C]CO + [H] (hydrogen atom),421.0
C-H,O=C(C[C](F)F)N=CCO + [H] (hydrogen atom),429.2
O-H,[O]CC=NC(=O)CC(F)F + [H] (hydrogen atom),455.2
C-F,O=C(C[CH]F)N=CCO + [F] (fluorine atom),505.2

O=C(CC1CCC1)N=Cc1cccs1

bond,radicals formed,bond dissociation enthalpy (kJ/mol)
C-C,O=[C]N=Cc1cccs1 + [CH2]C1CCC1,273.5
C-N,O=[C]CC1CCC1 + [N]=Cc1cccs1,334.7
C-C,[CH2]C(=O)N=Cc1cccs1 + [CH]1CCC1,358.3
C-H,O=C([CH]C1CCC1)N=Cc1cccs1 + [H] (hydrogen atom),381.8
C-H,O=C(C[C]1CCC1)N=Cc1cccs1 + [H] (hydrogen atom),410.7
C-H,O=C(CC1CCC1)N=[C]c1cccs1 + [H] (hydrogen atom),414.4
C-H,O=C(CC1C[CH]C1)N=Cc1cccs1 + [H] (hydrogen atom),418.4
C-H,O=C(CC1[CH]CC1)N=Cc1cccs1 + [H] (hydrogen atom),420.0
C-C,[CH]=NC(=O)CC1CCC1 + [c]1cccs1,476.8
C-H,O=C(CC1CCC1)N=Cc1c[c]cs1 + [H] (hydrogen atom),484.9
C-H,O=C(CC1CCC1)N=Cc1[c]ccs1 + [H] (hydrogen atom),485.3
C-H,O=C(CC1CCC1)N=Cc1cc[c]s1 + [H] (hydrogen atom),490.9